Computed geometry and vibrations of CNc1ccn(C(=O)O[C@H]2CCCN[C@@H]3CCC[C@H]32)c1, C15H23N3O2 (gas phase, Å, at the energy minimum)

43
C15H23N3O2
C -0.2479 3.8912 -2.5378
N -1.0631 4.4732 -1.4921
C -1.4305 3.6169 -0.4585
C -2.3884 3.9309 0.5656
C -2.4325 2.8771 1.4251
N -1.5379 1.9240 0.9831
C -1.3396 0.7135 1.6247
O -1.9174 0.3870 2.6300
O -0.4289 -0.0115 0.9704
C -0.1430 -1.3222 1.5203
C -1.2338 -2.3011 1.0941
C -1.4960 -2.3288 -0.4117
C -0.5762 -3.2401 -1.2333
N 0.8531 -3.2047 -0.9306
C 1.3855 -1.9368 -0.4698
C 2.8870 -1.7883 -0.6867
C 3.2376 -0.5566 0.1439
C 2.3464 -0.6620 1.4017
C 1.2480 -1.6851 1.0454
C -0.9229 2.3756 -0.1883
H -0.0937 4.6259 -3.3233
H -0.6909 2.9881 -2.9735
H 0.7266 3.6267 -2.1279
H -1.8472 4.9950 -1.8479
H -2.9610 4.8390 0.6458
H -3.0073 2.6987 2.3147
H -0.1537 -1.2252 2.6061
H -2.1460 -2.0183 1.6190
H -0.9558 -3.2948 1.4572
H -2.5213 -2.6580 -0.5911
H -1.4417 -1.3084 -0.7942
H -0.7169 -2.9910 -2.2882
H -0.8969 -4.2764 -1.1172
H 1.0832 -3.9243 -0.2593
H 0.8794 -1.1376 -1.0202
H 3.3865 -2.6773 -0.2903
H 3.1477 -1.7025 -1.7398
H 4.2964 -0.4908 0.3856
H 2.9771 0.3422 -0.4173
H 2.9192 -1.0044 2.2627
H 1.9180 0.3043 1.6620
H 1.4850 -2.6403 1.5284
H -0.1861 1.7769 -0.6869

Frequencies (harmonic, cm-1): 20, 33, 36, 72, 81, 101, 118, 125, 131, 179, 206, 213, 224, 265, 281, 312, 325, 336, 362, 384, 418, 457, 497, 525, 542, 578, 586, 590, 626, 644, 682, 691, 708, 737, 771, 772, 781, 814, 837, 849, 855, 877, 907, 920, 935, 962, 978, 984, 992, 998, 1035, 1047, 1074, 1077, 1091, 1099, 1108, 1130, 1150, 1152, 1163, 1176, 1188, 1204, 1212, 1233, 1255, 1262, 1265, 1290, 1296, 1306, 1320, 1325, 1328, 1344, 1363, 1366, 1371, 1378, 1393, 1396, 1400, 1409, 1420, 1452, 1468, 1489, 1494, 1494, 1496, 1499, 1506, 1507, 1512, 1519, 1530, 1552, 1654, 1792, 2987, 3001, 3020, 3024, 3033, 3039, 3045, 3047, 3063, 3066, 3078, 3078, 3089, 3096, 3100, 3110, 3117, 3137, 3250, 3290, 3301, 3532, 3593
Zero-point energy: 235.9 kcal/mol
Entropy at 298.15 K (vibrations below 60 cm^-1 counted as 60): 581.8 J/(mol K)
Rotational constants (GHz): 0.495, 0.215, 0.189